# Computed heats of reaction (gas phase, 298.15 K, ±3 kJ/mol)

{"reaction": "CCCC=CC(=O)CC(=O)O + [H][H] (hydrogen) = CCCC=CC(O)CC(=O)O", "type": "hydrogenation of the C=O bond", "delta_h_kj_per_mol": -60}